Tautomeric equilibria, computed (isolated molecules, 298.15 K, from a machine-learned potential, ±0.7 kcal/mol):

tautomer A               tautomer B               ΔH (A to B) (kcal/mol)  ΔG (A to B) (kcal/mol)  B at equilibrium (%)
C=Cc1ccc(S)cc1           C=CC1=CCC(=S)C=C1        24.1                    24.4                    <1
C=Cc1ccc(S)cc1           CC=C1C=CC(=S)C=C1        11.6                    12.1                    <1
CC(=O)CC(=N)OCCc1ccccc1  C=C(O)C=C(N)OCCc1ccccc1  18.0                    18.2                    <1
CC(=O)CC(=N)OCCc1ccccc1  C=C(O)CC(=N)OCCc1ccccc1  10.7                    11.5                    <1
CC(=O)CC(=N)OCCc1ccccc1  CC(=O)C=C(N)OCCc1ccccc1  -2.3                    -2.4                    98
CC(=O)CC(=N)OCCc1ccccc1  CC(O)=CC(=N)OCCc1ccccc1  -0.1                    0.6                     25
CC(C)CC(=O)OCC1CC1       CC(C)C=C(O)OCC1CC1       28.0                    27.8                    <1